# Computed binding of pairs of molecules (gas phase, best geometry found, against the relaxed molecules far apart, machine-learned potential, ±0.004 eV)

pair,interaction energy (eV)
O=CCC[SiH3] with hydrogen fluoride (F),-0.401